Isomers of C18H22N4O (calculated, gas phase, 298.15 K, ±0.3 kcal/mol)

| isomer | ΔH relative to the lowest isomer listed (kcal/mol) |
| --- | --- |
| C[C@@H](c1ncncc1C(=O)Nc1ccccc1)[C@H]1CCCNC1 | 0.0 |
| C[C@@H](c1ncncc1C(=O)Nc1ccccc1)[C@@H]1CCCNC1 | 0.8 |